**Torsional energies (calculated, isolated molecules, the rest relaxed at each angle, atoms numbered as in the SMILES, hydrogens last, ±0.004 eV)**

**CCC[N+](C)(C)[O-]**

C1-C2-C3-N4 angle (degrees),torsional energy (eV)
-150,0.017
-120,0.082
-90,0.070
-60,0.081
-30,0.224
0,0.374
30,0.224
60,0.081
90,0.070
120,0.082
150,0.017
180,0.013

**CC(=O)[C@@H]1C[N@@]1N**

C1-C2-C4-C5 angle (degrees),torsional energy (eV)
-150,0.061
-120,0.096
-90,0.152
-60,0.196
-30,0.168
0,0.062
30,0.001
60,0.005
90,0.071
120,0.113
150,0.091
180,0.065